**Calculated proton affinities (gas phase, 298.15 K, from a machine-learned potential, ±2 kJ/mol)**

C#CCC(C(=O)O)C(=O)O

| ion formed | atom | proton affinity (kJ/mol) |
| --- | --- | --- |
| C#CCC(C(=O)O)C(O)=[OH+] | O | 846.4 |

C=C(C)C(C(=O)O)C(=O)O

| ion formed | atom | proton affinity (kJ/mol) |
| --- | --- | --- |
| C=C(C)C(C(=O)O)C(O)=[OH+] | O | 851.2 |

C=CC(C(=O)O)C(=O)O

| ion formed | atom | proton affinity (kJ/mol) |
| --- | --- | --- |
| C=CC(C(=O)O)C(O)=[OH+] | O | 843.7 |

CC(=O)NC(C(=O)O)C(=O)O

| ion formed | atom | proton affinity (kJ/mol) |
| --- | --- | --- |
| CC(=[OH+])NC(C(=O)O)C(=O)O | O | 872.0 |

CC(C)(C)C(C(=O)O)C(=O)O

| ion formed | atom | proton affinity (kJ/mol) |
| --- | --- | --- |
| CC(C)(C)C(C(=O)O)C(O)=[OH+] | O | 852.5 |

CN(C)C(C(=O)O)C(=O)O

| ion formed | atom | proton affinity (kJ/mol) |
| --- | --- | --- |
| C[NH+](C)C(C(=O)O)C(=O)O | N | 908.2 |
| CN(C)C(C(=O)O)C(O)=[OH+] | O | 847.8 |

COC(=O)C(C(=O)O)C(=O)O

| ion formed | atom | proton affinity (kJ/mol) |
| --- | --- | --- |
| COC(=[OH+])C(C(=O)O)C(=O)O | O | 839.9 |
| COC(=O)C(C(=O)O)C(O)=[OH+] | O | 835.2 |

COCC(C(=O)O)C(=O)O

| ion formed | atom | proton affinity (kJ/mol) |
| --- | --- | --- |
| COCC(C(=O)O)C(O)=[OH+] | O | 863.3 |